# Isomers of C11H12N2O3 (computed, gas phase, 298.15 K, ±1.1 kJ/mol)

isomer: ΔH relative to the lowest isomer listed (kJ/mol)
CC(=O)N/C(O)=C/C(=O)Cc1ccncc1: 6
CC(=O)N/C(O)=C\C(=O)Cc1ccncc1: 0